**Computed conformers (isolated molecules, atoms numbered as in the SMILES, hydrogens last, ±0.4 kJ/mol)**

Cc1cccc(CCF)c1

conformer: shape | ΔE (kJ/mol)
- 1: C5-C6-C7-C8 -89°; C6-C7-C8-F9 180° | 0.0
- 2: C5-C6-C7-C8 -89°; C6-C7-C8-F9 -180° | 0.0
- 3: C5-C6-C7-C8 95°; C6-C7-C8-F9 66° | 1.9
- 4: C5-C6-C7-C8 -95°; C6-C7-C8-F9 -66° | 1.9
- 5: C5-C6-C7-C8 -85°; C6-C7-C8-F9 66° | 2.3

CC#CCC(=O)C=O

- 1: C3-C4-C5-O6 0°; C4-C5-C7-O8 1° | 0.0
- 2: C3-C4-C5-O6 -109°; C4-C5-C7-O8 15° | 0.9
- 3: C3-C4-C5-O6 -129°; C4-C5-C7-O8 -166° | 16.2

CCN(CN(C)C)[C@H]1C[C@H](OC(F)(F)F)[C@@H](C)SCC[C@@H]1N

- 1: C1-C2-N3-C4 -164°; C2-N3-C4-N5 118°; N3-C4-N5-C6 173°; C2-N3-C8-C9 55°; C9-C10-O11-C12 132°; hydrogen bond N22-H···N5 2.26 Å | 0.0
- 2: C1-C2-N3-C4 -76°; C2-N3-C4-N5 149°; N3-C4-N5-C6 169°; C2-N3-C8-C9 -100°; C9-C10-O11-C12 131° | 4.5
- 3: C1-C2-N3-C4 88°; C2-N3-C4-N5 -74°; N3-C4-N5-C6 172°; C2-N3-C8-C9 -60°; C9-C10-O11-C12 107°; hydrogen bond N22-H···N3 2.09 Å | 13.7
- 4: C1-C2-N3-C4 58°; C2-N3-C4-N5 165°; N3-C4-N5-C6 173°; C2-N3-C8-C9 -58°; C9-C10-O11-C12 116°; hydrogen bond N22-H···O11 2.27 Å | 16.0
- 5: C1-C2-N3-C4 -113°; C2-N3-C4-N5 62°; N3-C4-N5-C6 -167°; C2-N3-C8-C9 158°; C9-C10-O11-C12 140° | 19.7

CO/C(C[C@H]1CO1)=N/CSC

- 1: C1-O2-C3-C4 176°; O2-C3-C4-C5 -83°; C3-C4-C5-C6 -147°; C3-N8-C9-S10 84°; N8-C9-S10-C11 61° | 0.0
- 2: C1-O2-C3-C4 177°; O2-C3-C4-C5 -73°; C3-C4-C5-C6 90°; C3-N8-C9-S10 -78°; N8-C9-S10-C11 -61° | 2.8
- 3: C1-O2-C3-C4 177°; O2-C3-C4-C5 -87°; C3-C4-C5-C6 90°; C3-N8-C9-S10 85°; N8-C9-S10-C11 61° | 4.5
- 4: C1-O2-C3-C4 177°; O2-C3-C4-C5 -83°; C3-C4-C5-C6 -149°; C3-N8-C9-S10 85°; N8-C9-S10-C11 177° | 6.0
- 5: C1-O2-C3-C4 -179°; O2-C3-C4-C5 88°; C3-C4-C5-C6 -19°; C3-N8-C9-S10 -86°; N8-C9-S10-C11 180° | 7.0